Geometry and vibrations of CC(C)[C@H]1C[C@@H](C(F)F)[C@H]2CNCC[C@H]2CO1, C13H23F2NO (computed, isolated molecules, Å, at the energy minimum):

Vibrational wavenumbers, cm⁻¹: 46, 57, 63, 102, 106, 120, 164, 194, 210, 226, 240, 258, 290, 296, 321, 329, 352, 374, 406, 408, 437, 486, 501, 524, 547, 573, 599, 624, 678, 791, 814, 819, 874, 886, 905, 930, 936, 943, 973, 974, 984, 1011, 1016, 1034, 1056, 1078, 1088, 1103, 1116, 1138, 1150, 1154, 1161, 1175, 1178, 1197, 1205, 1209, 1249, 1261, 1283, 1292, 1314, 1319, 1333, 1338, 1350, 1356, 1368, 1376, 1381, 1390, 1392, 1397, 1403, 1405, 1410, 1417, 1423, 1427, 1444, 1481, 1489, 1494, 1496, 1497, 1499, 1503, 1512, 1519, 1522, 3002, 3015, 3021, 3025, 3027, 3029, 3030, 3033, 3034, 3037, 3040, 3055, 3065, 3071, 3082, 3090, 3091, 3100, 3101, 3105, 3121, 3133, 3498
Zero-point energy: 223.8 kcal/mol
Entropy at 298.15 K (vibrations below 60 cm^-1 counted as 60): 538.7 J/(mol K)
Rotational constants (GHz): 0.518, 0.382, 0.257

40
CC(C)[C@H]1C[C@@H](C(F)F)[C@H]2CNCC[C@H]2CO1
C -2.511 -1.877 -2.293
C -1.041 -1.693 -1.939
C -0.222 -2.881 -2.434
C -0.869 -1.498 -0.430
C 0.592 -1.292 -0.032
C 0.774 -0.709 1.376
C 2.067 -1.241 1.956
F 2.297 -0.725 3.195
F 1.982 -2.592 2.113
C 0.733 0.829 1.447
C 1.787 1.510 0.560
N 1.783 2.966 0.642
C 0.463 3.503 0.328
C -0.639 2.922 1.206
C -0.668 1.392 1.169
C -1.289 0.859 -0.119
O -1.725 -0.477 0.065
H -2.632 -2.002 -3.369
H -3.105 -1.025 -1.971
H -2.910 -2.768 -1.804
H -0.672 -0.788 -2.435
H -0.510 -3.789 -1.900
H -0.404 -3.049 -3.495
H 0.848 -2.734 -2.299
H -1.236 -2.399 0.071
H 1.096 -0.666 -0.771
H 1.079 -2.266 -0.079
H -0.018 -1.100 2.023
H 2.949 -1.041 1.347
H 0.977 1.101 2.479
H 1.631 1.257 -0.490
H 2.787 1.161 0.822
H 2.038 3.247 1.582
H 0.498 4.587 0.426
H 0.264 3.286 -0.726
H -0.463 3.245 2.236
H -1.613 3.319 0.910
H -1.333 1.042 1.963
H -0.610 0.941 -0.972
H -2.178 1.446 -0.359